## Bond dissociation enthalpy by substituent, computed (gas phase, 298.15 K, ±0.4 kcal/mol)

substituent: molecule; product; bond dissociation enthalpy (kcal/mol)
phenyl: O=C(O)C(NF)c1ccccc1; O=C(O)[CH]c1ccccc1 + [NH]F; 60.2
methoxy: COC(NF)C(=O)O; CO[CH]C(=O)O + [NH]F; 65.4
dihydroxyboryl: O=C(O)C(NF)B(O)O; O=C(O)[CH]B(O)O + [NH]F; 68.9
cyclobutyl: O=C(O)C(NF)C1CCC1; O=C(O)[CH]C1CCC1 + [NH]F; 69.9
difluoromethyl: O=C(O)C(NF)C(F)F; O=C(O)[CH]C(F)F + [NH]F; 70.4
H: O=C(O)CNF; [CH2]C(=O)O + [NH]F; 72.3